Geometry and vibrations, calculated (gas phase, Å, at the energy minimum)

Brc1cc[nH]n1, C3H3BrN2:

Harmonic vibrations (cm^-1): 227, 267, 373, 511, 654, 680, 765, 867, 940, 955, 1059, 1094, 1203, 1250, 1382, 1422, 1495, 1550, 3270, 3293, 3688
Zero-point energy: 38.5 kcal/mol
Entropy at 298.15 K (vibrations below 60 cm^-1 counted as 60): 314.5 J/(mol K)
Rotational constants (GHz): 9.470, 1.329, 1.165

9
C3H3BrN2
Br -2.904 -0.491 -0.462
N -0.247 -0.516 -1.269
H -0.836 0.605 1.787
N 0.964 -0.198 -0.776
C -1.069 -0.218 -0.277
H 1.770 -0.338 -1.355
H 1.809 0.580 1.010
C 0.919 0.285 0.485
C -0.406 0.290 0.855

O=C(CNC(=O)c1ccsc1C(F)(F)F)Nc1cnccn1, C12H9F3N4O2S:

Harmonic vibrations (cm^-1): 15, 23, 30, 55, 63, 72, 89, 99, 134, 149, 177, 187, 228, 264, 270, 294, 345, 361, 372, 387, 424, 430, 482, 493, 523, 544, 551, 566, 588, 619, 653, 677, 679, 736, 749, 761, 772, 780, 802, 819, 863, 867, 872, 925, 943, 965, 981, 984, 1027, 1035, 1042, 1066, 1086, 1112, 1158, 1185, 1200, 1208, 1236, 1251, 1296, 1308, 1316, 1327, 1330, 1379, 1421, 1449, 1469, 1472, 1493, 1565, 1574, 1592, 1599, 1629, 1706, 1762, 3078, 3158, 3181, 3200, 3236, 3248, 3257, 3463, 3651
Zero-point energy: 133.6 kcal/mol
Entropy at 298.15 K (vibrations below 60 cm^-1 counted as 60): 601.8 J/(mol K)
Rotational constants (GHz): 0.527, 0.124, 0.109

31
C12H9F3N4O2S
F 3.140 -3.262 -0.346
C -0.946 2.793 0.039
C 0.882 -1.136 0.630
H -3.938 5.037 0.037
C -3.071 4.392 0.033
N -2.213 4.528 -0.979
F 1.933 -3.071 -2.116
N 1.517 -0.654 -0.458
S -0.134 -5.011 0.155
H 0.145 1.298 0.907
C 0.830 -3.622 -0.108
H 2.923 0.688 -1.185
H -0.439 3.833 -1.791
N 0.140 1.921 0.104
F 2.298 -5.015 -1.271
C 2.055 -3.745 -0.952
H 2.539 0.834 0.546
C 0.338 -2.522 0.561
C -2.862 3.463 1.041
C -1.205 -4.143 1.157
O 0.717 -0.463 1.642
C -1.146 3.734 -0.984
C 2.128 0.661 -0.447
H -1.351 -2.111 1.904
H 1.524 -1.185 -1.310
H -2.052 -4.644 1.595
N -1.800 2.658 1.049
O 1.290 2.448 -1.807
C 1.149 1.777 -0.803
C -0.834 -2.839 1.299
H -3.558 3.359 1.862

CO/C=C/C(=O)OC, C5H8O3:

Harmonic vibrations (cm^-1): 77, 101, 136, 154, 212, 265, 272, 328, 356, 441, 569, 754, 760, 841, 955, 987, 1006, 1063, 1180, 1185, 1186, 1219, 1230, 1279, 1348, 1368, 1475, 1482, 1496, 1505, 1509, 1515, 1686, 1775, 3034, 3064, 3107, 3145, 3172, 3177, 3215, 3240
Zero-point energy: 81.3 kcal/mol
Entropy at 298.15 K (vibrations below 60 cm^-1 counted as 60): 385.1 J/(mol K)
Rotational constants (GHz): 6.483, 0.914, 0.809

16
C5H8O3
O -1.815 0.189 -1.150
H -1.887 3.484 0.460
O -0.930 1.729 0.228
C 0.219 -0.269 0.020
C 0.350 -1.501 -0.495
C -0.945 0.527 -0.383
H -0.388 -1.888 -1.183
H -2.971 2.100 0.145
C 2.347 -1.954 0.634
H -2.025 2.792 -1.180
H 3.046 -2.779 0.713
O 1.330 -2.379 -0.261
C -2.030 2.576 -0.115
H 2.854 -1.071 0.243
H 0.918 0.172 0.711
H 1.925 -1.727 1.613

C=C(C)/C=C/N(C)CC1CCC1, C11H19N:

Harmonic vibrations (cm^-1): 36, 43, 58, 115, 137, 148, 179, 211, 225, 243, 291, 312, 365, 385, 440, 455, 520, 532, 583, 635, 706, 767, 797, 834, 863, 873, 892, 898, 917, 939, 961, 970, 986, 1002, 1044, 1065, 1072, 1096, 1128, 1146, 1152, 1203, 1223, 1243, 1259, 1262, 1272, 1280, 1296, 1319, 1346, 1360, 1372, 1401, 1412, 1422, 1446, 1461, 1481, 1487, 1490, 1492, 1493, 1506, 1517, 1525, 1658, 1692, 2982, 3021, 3029, 3044, 3048, 3054, 3069, 3072, 3078, 3088, 3113, 3119, 3127, 3129, 3132, 3143, 3174, 3179, 3233
Zero-point energy: 175.5 kcal/mol
Entropy at 298.15 K (vibrations below 60 cm^-1 counted as 60): 479.6 J/(mol K)
Rotational constants (GHz): 1.496, 0.463, 0.395

31
C11H19N
C -0.896 0.163 -0.815
H -0.032 1.060 -2.522
C -0.653 1.198 -1.647
H 0.194 0.081 2.025
H -1.488 2.584 0.690
C 1.876 -1.060 2.833
H 2.952 -1.092 2.670
H -1.500 0.312 0.071
C -0.306 -1.932 0.225
C -2.040 2.793 -0.228
H 0.602 -2.498 -2.104
H 0.243 -2.517 2.831
H 1.772 -3.280 2.351
H 1.844 -1.844 0.319
H 1.373 -0.902 -1.974
H -0.318 3.348 -3.187
H -0.042 -1.125 -3.012
C -1.191 2.535 -1.440
C 0.986 -1.657 0.969
H -2.366 3.830 -0.203
C -0.927 3.524 -2.311
H -1.314 4.521 -2.161
H -1.150 -1.727 0.888
C 0.414 -1.427 -2.071
H -0.358 -2.989 -0.049
H 1.695 0.493 1.178
H -2.926 2.155 -0.227
H 1.680 -0.748 3.855
C 1.161 -0.302 1.694
C 1.200 -2.355 2.331
N -0.489 -1.143 -0.981

C=CCOCOCC1CC1, C8H14O2:

Harmonic vibrations (cm^-1): 28, 45, 68, 111, 144, 204, 211, 251, 287, 343, 452, 466, 558, 572, 663, 780, 819, 851, 914, 930, 931, 943, 977, 992, 1015, 1025, 1046, 1050, 1076, 1103, 1113, 1150, 1170, 1189, 1205, 1223, 1233, 1271, 1316, 1322, 1348, 1376, 1419, 1436, 1446, 1454, 1475, 1494, 1510, 1518, 1520, 1699, 2985, 3011, 3024, 3036, 3079, 3083, 3144, 3148, 3155, 3168, 3185, 3230, 3243, 3255
Zero-point energy: 132.2 kcal/mol
Entropy at 298.15 K (vibrations below 60 cm^-1 counted as 60): 434.1 J/(mol K)
Rotational constants (GHz): 1.725, 0.910, 0.689

24
C8H14O2
O -0.697 -1.528 -0.455
H 0.149 2.719 0.395
C 1.169 0.747 0.479
H -1.601 0.231 0.133
O -0.052 -0.971 1.725
C -1.925 -0.129 -1.939
C -1.775 -0.617 -0.537
H -1.292 -0.066 -3.940
C 2.175 1.846 0.672
C -1.126 -0.463 -2.949
C -0.467 -1.974 0.851
H 1.866 -1.214 1.003
H -2.700 -1.107 -0.208
H -2.753 0.552 -2.101
H 1.651 -0.105 2.367
C 1.227 -0.425 1.414
H 0.297 -2.749 0.756
H 0.476 2.108 2.079
H -1.381 -2.382 1.289
H -0.301 -1.143 -2.802
C 0.733 2.072 1.031
H 2.881 1.741 1.483
H 2.564 2.334 -0.207
H 0.881 0.522 -0.538

O=C[C@H]([SiH3])/C=C\Cl, C4H7ClOSi:

Harmonic vibrations (cm^-1): 56, 92, 131, 146, 178, 220, 268, 452, 522, 599, 626, 679, 739, 758, 791, 925, 947, 960, 961, 966, 995, 1110, 1117, 1221, 1294, 1368, 1420, 1669, 1764, 2253, 2275, 2287, 2937, 3058, 3188, 3236
Zero-point energy: 60.3 kcal/mol
Entropy at 298.15 K (vibrations below 60 cm^-1 counted as 60): 392.4 J/(mol K)
Rotational constants (GHz): 2.621, 1.057, 0.846

14
C4H7ClOSi
C 1.515 1.069 -0.389
C -1.697 -0.593 -1.273
Si 0.351 -0.449 1.607
O 2.244 0.592 -1.225
H 0.995 0.410 2.620
H 0.305 -0.923 -1.674
C 0.170 0.522 -0.021
H -2.073 -1.259 -2.031
H 1.833 1.950 0.196
H -0.503 1.351 0.213
C -0.401 -0.385 -1.055
H -0.990 -0.851 2.057
Cl -2.941 0.199 -0.370
H 1.191 -1.630 1.346